Electron affinities of radicals, calculated (gas phase, 298.15 K, from a machine-learned potential, ±0.02 eV):

radical,anion,electron affinity (eV)
[CH2]C(=O)OC(C=O)=CC=C,C=CC=C(C=O)OC([CH2-])=O,2.454
[CH2]S(=O)(=O)C(C=O)=CC=C,C=CC=C(C=O)S([CH2-])(=O)=O,2.767